Reaction enthalpies from bond strengths (calculated, isolated molecules, 298.15 K, bond dissociation enthalpies in kJ/mol, from a machine-learned potential, ±2 kJ/mol)

CS(=O)(=O)C[N+](=O)[O-] + F (hydrogen fluoride) -> CS(=O)(=O)CF + O=[NH+][O-]; broken C-N in CS(=O)(=O)C[N+](=O)[O-] 233, F-H in F (hydrogen fluoride) 570; formed C-F in CS(=O)(=O)CF 457, N-H in O=[NH+][O-] 294; ΔH 803 - 751 = 52 kJ/mol

C[N+](=O)[O-] (nitromethane) + [H][H] (hydrogen) -> C (methane) + O=[NH+][O-]; broken C-N in C[N+](=O)[O-] (nitromethane) 253, H-H in [H][H] (hydrogen) 435; formed C-H in C (methane) 438, N-H in O=[NH+][O-] 294; ΔH 688 - 732 = -44 kJ/mol

Nc1ccc(C[N+](=O)[O-])cc1 + N (ammonia) -> NN (hydrazine) + O=[N+]([O-])Cc1ccccc1; broken N-C in Nc1ccc(C[N+](=O)[O-])cc1 441, N-H in N (ammonia) 449; formed N-N in NN (hydrazine) 274, C-H in O=[N+]([O-])Cc1ccccc1 473; ΔH 890 - 747 = 143 kJ/mol